Distorted molecules, calculated positions (Å), relaxed positions (Å), forces (meV/Å, ±9) and work on the way back, half of force times distance (meV). Atoms in the order of the SMILES, hydrogens last

**FC(F)(F)Oc1ccc(-c2cccs2)s1**

F1: at (0.196, -4.138, 3.512); relaxed (0.151, -4.128, 3.531); force (-873, 811, -372); work (20)
C2: at (-0.491, -3.297, 2.629); relaxed (-0.480, -3.398, 2.636); force (43, -8551, 1141); work (436)
F3: at (-0.889, -4.181, 1.645); relaxed (-0.880, -4.190, 1.644); force (9, 770, 70); work (-3)
F4: at (-1.521, -2.887, 3.189); relaxed (-1.570, -2.881, 3.197); force (-3483, 1643, 1850); work (98)
O5: at (0.342, -2.479, 2.271); relaxed (0.383, -2.446, 2.216); force (4078, 5691, -3155); work (264)
C6: at (-0.033, -1.537, 1.293); relaxed (-0.053, -1.548, 1.268); force (-1255, -351, -69); work (15)
C7: at (-1.243, -1.412, 0.612); relaxed (-1.242, -1.427, 0.622); force (105, -2528, 1629); work (27)
C8: at (-1.177, -0.357, -0.295); relaxed (-1.215, -0.329, -0.284); force (-2962, 457, -1043); work (57)
C9: at (-0.050, 0.336, -0.284); relaxed (-0.024, 0.346, -0.301); force (3437, 1174, 288); work (48)
C10: at (0.389, 1.469, -1.094); relaxed (0.354, 1.501, -1.093); force (-278, 1085, -441); work (22)
C11: at (1.588, 2.228, -1.111); relaxed (1.555, 2.163, -1.124); force (-1338, -4214, 1972); work (146)
C12: at (1.533, 3.232, -1.997); relaxed (1.561, 3.258, -2.027); force (2835, 4303, -1572); work (119)
C13: at (0.338, 3.449, -2.584); relaxed (0.366, 3.410, -2.669); force (-703, 291, -1493); work (48)
S14: at (-0.776, 2.221, -2.221); relaxed (-0.771, 2.226, -2.179); force (707, -628, 1199); work (25)
S15: at (1.120, -0.348, 0.893); relaxed (1.103, -0.361, 0.808); force (-715, 393, -787); work (37)
H16: at (-2.104, -2.145, 0.740); relaxed (-2.091, -2.073, 0.771); force (1325, 1293, -237); work (51)
H17: at (-2.054, -0.022, -0.894); relaxed (-2.054, -0.051, -0.904); force (851, -488, 404); work (5)
H18: at (2.454, 1.892, -0.544); relaxed (2.403, 1.875, -0.519); force (-174, 319, -110); work (0)
H19: at (2.435, 3.930, -2.189); relaxed (2.410, 3.902, -2.192); force (-1686, -1237, 310); work (38)
H20: at (0.108, 4.169, -3.370); relaxed (0.091, 4.150, -3.399); force (77, -231, 418); work (-5)

Sum of the work: 1450 meV. Energy above the relaxed shape: 1394 meV

**O/C(=C\Oc1ccccc1)CC(F)F**

O1: at (-1.119, -0.421, -2.441); relaxed (-1.119, -0.421, -2.441); force (14, -36, 12); work (0)
C2: at (-1.628, 0.087, -1.284); relaxed (-1.628, 0.087, -1.284); force (-83, -76, 91); work (0)
C3: at (-1.226, -0.330, -0.084); relaxed (-1.226, -0.330, -0.084); force (-27, 21, -65); work (0)
O4: at (-0.319, -1.367, -0.016); relaxed (-0.319, -1.367, -0.016); force (62, -13, 37); work (0)
C5: at (0.792, -1.159, 0.774); relaxed (0.792, -1.159, 0.774); force (-20, -25, -25); work (0)
C6: at (1.233, 0.109, 1.131); relaxed (1.233, 0.109, 1.131); force (14, 26, 2); work (0)
C7: at (2.378, 0.228, 1.914); relaxed (2.378, 0.228, 1.914); force (-9, -8, 1); work (0)
C8: at (3.075, -0.899, 2.328); relaxed (3.075, -0.899, 2.328); force (38, -12, 24); work (0)
C9: at (2.623, -2.162, 1.952); relaxed (2.623, -2.162, 1.952); force (-28, 5, -14); work (0)
C10: at (1.480, -2.298, 1.178); relaxed (1.480, -2.298, 1.178); force (16, 4, 16); work (0)
C11: at (-2.644, 1.148, -1.506); relaxed (-2.644, 1.148, -1.506); force (393, -595, 192); work (0)
C12: at (-2.034, 2.369, -2.152); relaxed (-2.034, 2.369, -2.152); force (5515, -5772, 929); work (0)
F13: at (-2.891, 3.174, -2.369); relaxed (-3.008, 3.283, -2.400); force (-7306, 6869, -1858); work (831)
F14: at (-1.151, 2.952, -1.299); relaxed (-1.151, 2.952, -1.299); force (915, 20, 647); work (0)
H15: at (-0.467, -1.089, -2.198); relaxed (-0.467, -1.089, -2.198); force (-19, 21, -4); work (0)
H16: at (-1.603, 0.069, 0.845); relaxed (-1.603, 0.069, 0.845); force (-7, -5, 12); work (0)
H17: at (0.704, 0.987, 0.789); relaxed (0.704, 0.987, 0.789); force (-8, -2, -1); work (0)
H18: at (2.726, 1.212, 2.193); relaxed (2.726, 1.212, 2.193); force (2, 8, -1); work (0)
H19: at (3.963, -0.799, 2.935); relaxed (3.963, -0.799, 2.935); force (-23, 1, -18); work (0)
H20: at (3.158, -3.046, 2.268); relaxed (3.158, -3.046, 2.268); force (7, -8, 5); work (0)
H21: at (1.107, -3.268, 0.884); relaxed (1.107, -3.268, 0.884); force (0, -4, -5); work (0)
H22: at (-3.091, 1.454, -0.562); relaxed (-3.091, 1.454, -0.562); force (10, 23, -1); work (0)
H23: at (-3.431, 0.780, -2.165); relaxed (-3.431, 0.780, -2.165); force (19, 9, -11); work (0)
H24: at (-1.514, 2.160, -3.084); relaxed (-1.514, 2.160, -3.084); force (525, -454, 35); work (0)

Sum of the work: 831 meV. Energy above the relaxed shape: 701 meV

**N[C@H]1C(=O)NC(=O)[C@H]1c1ccc([N+](=O)[O-])cc1**

N1: at (2.188, 0.739, 0.767); relaxed (2.303, 0.601, 0.770); force (22070, -12862, 5577); work (2165)
C2: at (1.827, -0.749, 1.344); relaxed (1.851, -0.671, 1.273); force (1426, 3326, -2071); work (220)
C3: at (1.288, -0.630, 2.726); relaxed (1.197, -0.666, 2.656); force (-4819, -5646, -4938); work (494)
O4: at (1.519, 0.056, 3.586); relaxed (1.480, 0.032, 3.594); force (2518, 4795, 5789); work (-83)
N5: at (0.179, -1.563, 2.693); relaxed (0.227, -1.655, 2.643); force (2651, 1056, -4877); work (137)
C6: at (0.017, -2.129, 1.347); relaxed (-0.018, -2.192, 1.389); force (-678, 694, 6610); work (129)
O7: at (-0.750, -2.971, 1.180); relaxed (-0.787, -3.087, 1.159); force (-3669, -4148, -1187); work (321)
C8: at (0.821, -1.519, 0.450); relaxed (0.819, -1.405, 0.386); force (2527, 6778, -3310); work (490)
C9: at (0.009, -0.401, -0.355); relaxed (-0.042, -0.461, -0.421); force (2048, -2470, -489); work (38)
C10: at (0.389, 0.041, -1.593); relaxed (0.415, -0.042, -1.673); force (3534, -2299, -1999); work (221)
C11: at (-0.422, 0.769, -2.386); relaxed (-0.314, 0.861, -2.431); force (2203, 3707, -5059); work (403)
C12: at (-1.547, 1.386, -1.913); relaxed (-1.507, 1.342, -1.916); force (-216, -1826, 241); work (35)
N13: at (-2.311, 2.283, -2.757); relaxed (-2.288, 2.300, -2.711); force (-5876, -1544, 11966); work (195)
O14: at (-1.894, 2.680, -3.686); relaxed (-1.838, 2.629, -3.800); force (4627, 3668, -10943); work (660)
O15: at (-3.354, 2.757, -2.171); relaxed (-3.336, 2.708, -2.236); force (1011, -1150, -931); work (68)
C16: at (-1.952, 0.918, -0.674); relaxed (-1.993, 0.949, -0.681); force (-5200, 4601, -1141); work (182)
C17: at (-1.198, 0.039, -0.049); relaxed (-1.249, 0.042, 0.064); force (-3509, -1527, 7954); work (537)
H18: at (1.499, 1.108, 0.686); relaxed (1.534, 1.256, 0.711); force (-18637, 10869, -1509); work (459)
H19: at (2.986, 1.171, 1.549); relaxed (2.975, 0.996, 1.416); force (-3714, -1295, -2995); work (333)
H20: at (2.693, -1.367, 1.420); relaxed (2.726, -1.319, 1.380); force (1142, 50, -122); work (22)
H21: at (-0.351, -2.013, 3.338); relaxed (-0.273, -1.951, 3.467); force (-1583, -1028, 2819); work (88)
H22: at (1.243, -2.080, -0.336); relaxed (1.302, -2.105, -0.292); force (644, -1065, -371); work (24)
H23: at (1.316, -0.327, -2.152); relaxed (1.355, -0.421, -2.050); force (-1090, 440, 1396); work (29)
H24: at (0.105, 1.195, -3.493); relaxed (0.024, 1.194, -3.399); force (-1972, -1524, 3305); work (236)
H25: at (-2.981, 1.410, -0.226); relaxed (-2.929, 1.343, -0.322); force (2857, -1644, -1119); work (183)
H26: at (-1.725, -0.204, 1.032); relaxed (-1.631, -0.279, 1.024); force (1708, 44, -2596); work (89)

Sum of the work: 7675 meV. Energy above the relaxed shape: 7543 meV

**FCC(Cl)CF**

F1: at (0.981, -0.309, 1.760); relaxed (1.009, -0.401, 1.697); force (1634, -848, -335); work (72)
C2: at (0.262, -1.075, 0.916); relaxed (0.022, -0.930, 0.878); force (-7958, 9222, 3922); work (1549)
C3: at (-0.570, 0.107, -0.069); relaxed (-0.566, 0.201, 0.060); force (-1146, 452, 5739); work (389)
Cl4: at (-1.963, -0.605, -1.005); relaxed (-1.910, -0.475, -0.894); force (1555, 710, 653); work (124)
C5: at (0.486, 0.833, -0.725); relaxed (0.450, 0.860, -0.839); force (-7981, -1720, -10707); work (731)
F6: at (1.054, -0.049, -1.639); relaxed (1.034, -0.077, -1.669); force (1101, -152, 289); work (-13)
H7: at (0.405, -1.774, 0.338); relaxed (0.473, -1.677, 0.230); force (4579, -6841, -5857); work (140)
H8: at (-0.592, -1.468, 1.441); relaxed (-0.740, -1.384, 1.507); force (-303, -12, 952); work (53)
H9: at (-1.033, 1.043, 0.815); relaxed (-0.989, 0.957, 0.719); force (1054, -3116, -2583); work (281)
H10: at (1.090, 1.299, -0.210); relaxed (1.235, 1.304, -0.227); force (6225, 4038, 5437); work (415)
H11: at (-0.033, 1.658, -1.540); relaxed (-0.019, 1.620, -1.461); force (1241, -1734, 2491); work (140)

Sum of the work: 3882 meV. Energy above the relaxed shape: 4183 meV